## Electron affinities of radicals, computed (isolated molecules, 298.15 K, ±0.5 kcal/mol)

radical	anion	electron affinity (kcal/mol)
[CH2]C(=O)c1nc(C(C)(C)C)c[nH]1	[CH2-]C(=O)c1nc(C(C)(C)C)c[nH]1	51.1
[CH2]C(=O)c1nc(C(=O)O)c[nH]1	[CH2-]C(=O)c1nc(C(=O)O)c[nH]1	64.3
CC(=O)C1=NC(C(C)(C)C)=C[N]1	CC(=O)c1nc(C(C)(C)C)c[n-]1	72.0
CC(=O)c1nc(C([O])=O)c[nH]1	CC(=O)c1nc(C(=O)[O-])c[nH]1	84.1
CC(=O)C1=NC(C(=O)O)=C[N]1	CC(=O)c1nc(C(=O)O)c[n-]1	94.8